# Conformers (computed, isolated molecules, atoms numbered as in the SMILES, hydrogens last, ±0.1 kcal/mol)

## CON1CC[C@H](C2CC2)CC1=O

| conformer | shape | energy above the lowest (kcal/mol) |
| --- | --- | --- |
| 1 | C1-O2-N3-C4 128°; C5-C6-C7-C8 154° | 0.00 |
| 2 | C1-O2-N3-C4 -126°; C5-C6-C7-C8 -173° | 1.36 |
| 3 | C1-O2-N3-C4 128°; C5-C6-C7-C8 -150° | 1.56 |
| 4 | C1-O2-N3-C4 95°; C5-C6-C7-C8 -173° | 2.23 |

## CON1CC[C@H](C=O)CC1=O

| conformer | shape | energy above the lowest (kcal/mol) |
| --- | --- | --- |
| 1 | C1-O2-N3-C4 126°; C5-C6-C7-O8 0° | 0.00 |
| 2 | C1-O2-N3-C4 -127°; C5-C6-C7-O8 12° | 0.44 |
| 3 | C1-O2-N3-C4 130°; C5-C6-C7-O8 115° | 0.80 |
| 4 | C1-O2-N3-C4 -127°; C5-C6-C7-O8 -118° | 0.99 |
| 5 | C1-O2-N3-C4 -131°; C5-C6-C7-O8 -4° | 3.03 |

## CON1CC[C@H](CO)CC1=O

| conformer | shape | energy above the lowest (kcal/mol) |
| --- | --- | --- |
| 1 | C1-O2-N3-C4 128°; C5-C6-C7-O8 62°; C6-C7-O8-H22 178° | 0.00 |
| 2 | C1-O2-N3-C4 129°; C5-C6-C7-O8 -179°; C6-C7-O8-H22 -68° | 0.77 |
| 3 | C1-O2-N3-C4 129°; C5-C6-C7-O8 -62°; C6-C7-O8-H22 76° | 0.83 |
| 4 | C1-O2-N3-C4 -131°; C5-C6-C7-O8 -58°; C6-C7-O8-H22 -65°; hydrogen bond O8-H···O11 2.28 Å | 2.75 |
| 5 | C1-O2-N3-C4 -133°; C5-C6-C7-O8 -64°; C6-C7-O8-H22 -180° | 3.33 |

## CON1CC[C@H](OC(C)=O)CC1=O

| conformer | shape | energy above the lowest (kcal/mol) |
| --- | --- | --- |
| 1 | C1-O2-N3-C4 -131°; C5-C6-O7-C8 161°; C6-O7-C8-C9 178° | 0.00 |
| 2 | C1-O2-N3-C4 -130°; C5-C6-O7-C8 80°; C6-O7-C8-C9 178° | 0.01 |
| 3 | C1-O2-N3-C4 127°; C5-C6-O7-C8 80°; C6-O7-C8-C9 180° | 0.40 |
| 4 | C1-O2-N3-C4 95°; C5-C6-O7-C8 80°; C6-O7-C8-C9 179° | 0.95 |
| 5 | C1-O2-N3-C4 -102°; C5-C6-O7-C8 80°; C6-O7-C8-C9 180° | 1.42 |

## CON1CC[C@H](S(C)(=O)=O)CC1=O

| conformer | shape | energy above the lowest (kcal/mol) |
| --- | --- | --- |
| 1 | C1-O2-N3-C4 126°; C5-C6-S7-C8 176° | 0.00 |
| 2 | C1-O2-N3-C4 129°; C5-C6-S7-C8 66° | 0.94 |
| 3 | C1-O2-N3-C4 -124°; C5-C6-S7-C8 -87° | 1.25 |
| 4 | C1-O2-N3-C4 127°; C5-C6-S7-C8 -64° | 1.32 |
| 5 | C1-O2-N3-C4 -128°; C5-C6-S7-C8 167° | 1.39 |

## CON1CC[C@H](S)CC1=O

| conformer | shape | energy above the lowest (kcal/mol) |
| --- | --- | --- |
| 1 | C1-O2-N3-C4 129°; C5-C6-S7-H19 -64° | 0.00 |
| 2 | C1-O2-N3-C4 -126°; C5-C6-S7-H19 -79° | 0.14 |
| 3 | C1-O2-N3-C4 128°; C5-C6-S7-H19 63° | 0.22 |
| 4 | C1-O2-N3-C4 -128°; C5-C6-S7-H19 -175° | 0.63 |
| 5 | C1-O2-N3-C4 -133°; C5-C6-S7-H19 172° | 3.52 |